# Computed proton affinities (isolated molecules, 298.15 K, ±3 kJ/mol)

## COC(=O)CC(=O)Nc1cccc([N+](=O)[O-])c1

ion formed	atom	proton affinity (kJ/mol)
COC(=O)CC(=[OH+])Nc1cccc([N+](=O)[O-])c1	O	882

## COC(=O)c1cccc(NC(=O)CC(=O)O)c1

ion formed	atom	proton affinity (kJ/mol)
COC(=O)c1cccc(NC(=[OH+])CC(=O)O)c1	O	900
COC(=[OH+])c1cccc(NC(=O)CC(=O)O)c1	O	874
C[OH+]C(=O)c1cccc(NC(=O)CC(=O)O)c1	O	815

## COC(=O)c1cccc(NC(=O)CC(C)(C)C)c1

ion formed	atom	proton affinity (kJ/mol)
COC(=O)c1cccc(NC(=[OH+])CC(C)(C)C)c1	O	901
COC(=[OH+])c1cccc(NC(=O)CC(C)(C)C)c1	O	872
C[OH+]C(=O)c1cccc(NC(=O)CC(C)(C)C)c1	O	781